# Vibrations (calculated, gas phase, harmonic)

## C=C(C)[C@@H]1COC(=O)[C@@H]1CC, C9H14O2

Frequencies (harmonic, cm-1): 83, 92, 102, 159, 175, 191, 222, 242, 278, 320, 350, 401, 471, 528, 572, 603, 706, 726, 757, 781, 807, 865, 921, 939, 958, 973, 1004, 1031, 1053, 1071, 1085, 1098, 1128, 1169, 1199, 1231, 1251, 1271, 1309, 1322, 1337, 1363, 1392, 1405, 1418, 1428, 1458, 1492, 1496, 1503, 1508, 1515, 1529, 1700, 1845, 3004, 3036, 3037, 3057, 3057, 3089, 3093, 3098, 3115, 3122, 3130, 3131, 3141, 3230
Zero-point energy: 569.2 kJ/mol
Entropy at 298.15 K (vibrations below 60 cm^-1 counted as 60): 430.5 J/(mol K)
Rotational constants (GHz): 1.303, 1.103, 0.790

## C=C(C)[C@@H]1COC(=O)[C@@H]1F, C7H9FO2

Frequencies (harmonic, cm-1): 73, 84, 147, 184, 227, 249, 278, 338, 411, 471, 513, 566, 625, 709, 742, 765, 796, 888, 925, 942, 982, 1015, 1039, 1070, 1084, 1108, 1169, 1204, 1237, 1262, 1296, 1320, 1364, 1378, 1415, 1425, 1461, 1495, 1507, 1530, 1705, 1872, 3037, 3055, 3068, 3101, 3102, 3134, 3138, 3146, 3236
Zero-point energy: 400.1 kJ/mol
Entropy at 298.15 K (vibrations below 60 cm^-1 counted as 60): 396.4 J/(mol K)
Rotational constants (GHz): 2.053, 1.168, 1.024